Calculated proton affinities (isolated molecules, 298.15 K, from a machine-learned potential, ±2 kJ/mol)

CCCC(=O)C=CCc1ccccc1

ion formed: atom; proton affinity (kJ/mol)
CCCC(=[OH+])C=CCc1ccccc1: O; 880.2

CCCC(=O)C=Cc1ccccc1

CCCC(=[OH+])C=Cc1ccccc1: O; 896.9

CN(C)C=CC(=O)CC#N

CN(C)C=CC(=[OH+])CC#N: O; 927.5
C[NH+](C)C=CC(=O)CC#N: N; 883.0
CN(C)C=CC(=O)CC#[NH+]: N; 840.3

CN(C)C=CC(=O)C[Si](C)(C)C

CN(C)C=CC(=[OH+])C[Si](C)(C)C: O; 989.7
C[NH+](C)C=CC(=O)C[Si](C)(C)C: N; 947.5

CN(C)CC(=O)C=CCN

C[NH+](C)CC(=O)C=CCN: N; 981.4
CN(C)CC(=O)C=CC[NH3+]: N; 959.4

COC(=O)C=CC(=O)CCC(=O)O

COC(=[OH+])C=CC(=O)CCC(=O)O: O; 883.1
COC(=O)C=CC(=[OH+])CCC(=O)O: O; 879.0

COC(=O)C=CC(=O)Cc1ccc(F)cc1

COC(=O)C=CC(=[OH+])Cc1ccc(F)cc1: O; 894.8
COC(=[OH+])C=CC(=O)Cc1ccc(F)cc1: O; 835.8

COC(=O)C=CC(C)=O

COC(=[OH+])C=CC(C)=O: O; 818.0

COC(=O)CC(=O)C=CCC(C)=O

COC(=O)CC(=O)C=CCC(C)=[OH+]: O; 906.3
COC(=O)CC(=[OH+])C=CCC(C)=O: O; 902.7

COC=CC(=O)CCC(=O)O

COC=CC(=[OH+])CCC(=O)O: O; 930.8

COC=CC(=O)COC(C)=O

COC=CC(=[OH+])COC(C)=O: O; 910.7

COCC(=O)C=CC(F)(F)F

COCC(=[OH+])C=CC(F)(F)F: O; 828.1
C[OH+]CC(=O)C=CC(F)(F)F: O; 810.6